**Geometry, calculated (gas phase, Å, at the energy minimum)**

36
C11H21N2OP
H -0.446 2.994 -0.913
H -1.233 -1.136 1.636
C 2.394 2.297 0.921
H 1.950 -2.117 1.308
H 0.618 3.443 2.645
H -0.666 3.788 1.482
C -0.885 -1.347 0.620
H 2.783 1.511 0.270
H -2.908 -1.625 -0.052
N -1.540 -5.123 -1.775
C -1.680 -1.504 -1.807
H 1.154 3.730 -1.037
H 0.908 4.571 1.316
H 0.184 1.072 2.200
C 0.893 2.487 0.716
H 2.619 2.031 1.955
C -1.105 -4.792 -2.936
C 0.409 3.641 1.593
P 0.637 -0.356 0.285
H -2.461 -1.165 -2.490
H -0.935 1.371 0.878
C 0.123 1.220 1.116
H -0.778 -5.438 -3.729
H 2.928 3.219 0.686
H 1.215 -1.092 2.557
C 0.620 2.823 -0.749
H -2.267 -0.028 -0.388
N -1.832 -3.911 -1.126
O -1.072 -3.456 -3.144
H 0.941 2.014 -1.404
H -0.749 -1.038 -2.134
C -2.015 -1.090 -0.377
H -0.609 -2.402 0.593
H 2.642 -0.534 1.661
C 1.709 -1.090 1.584
C -1.545 -2.973 -1.963
SMILES: C[P@@](CCCc1nnco1)CC(C)(C)C

37
C12H16N7OP
H 2.380 2.617 -0.681
C -1.960 -1.552 1.319
N -1.180 4.377 -0.716
H -0.310 -4.019 -0.306
H 1.298 1.596 -2.656
H -0.839 1.675 0.989
N -1.681 3.463 0.193
C 0.014 3.962 -1.051
O 1.489 -2.176 -0.612
N -3.115 -1.275 2.019
H 3.467 0.566 -1.936
C 2.518 0.027 -1.833
H 4.932 -1.602 -1.273
N 0.335 2.813 -0.397
C -1.743 -2.846 0.783
C 1.362 1.019 -1.731
H 1.632 1.411 0.369
N -5.743 0.213 3.498
C -0.568 -3.068 0.135
N 0.087 -0.805 0.565
N -1.076 -0.580 1.210
H 2.404 -0.593 -2.725
H -3.915 -1.828 1.763
C -0.763 2.547 0.361
H -2.636 0.505 2.998
H 3.682 -2.558 -2.101
H 0.420 0.482 -1.622
C 1.508 1.973 -0.554
C 4.012 -2.172 -1.137
P 2.762 -1.082 -0.382
C 0.332 -1.983 0.054
H -2.488 -3.621 0.899
C -3.402 0.116 2.330
C -4.704 0.189 2.994
H 4.223 -3.002 -0.466
H -3.412 0.758 1.444
H 0.677 4.454 -1.741
SMILES: C[P@@](CCCn1cnnc1)Oc1ccc(NCC#N)nn1

23
C5H10N5O2P
C -2.496 0.604 -2.282
N 1.772 -1.286 -0.895
C -0.175 1.075 2.662
O -3.223 -0.303 -1.980
H -0.014 -1.408 1.170
N 0.109 1.070 -0.014
H 1.955 -2.837 0.583
C 2.011 -1.749 0.468
N 0.441 2.029 -0.879
H 0.217 0.786 3.638
H -0.384 2.143 2.684
O -2.651 1.365 -3.373
H -1.093 0.525 2.461
P 1.113 0.731 1.410
N -0.458 2.008 -1.822
C -1.314 1.015 -1.491
H 1.209 -1.402 2.440
H 2.488 -1.623 -1.522
C 1.006 -1.101 1.408
H 3.020 -1.444 0.750
H -3.435 1.027 -3.823
N -0.984 0.410 -0.359
H 0.885 -1.636 -1.236
SMILES: C[P@@](CCN)n1nnc(C(=O)O)n1

23
C5H9F2N4OPS
N -1.198 1.685 -2.814
F 1.851 2.372 0.451
H -2.463 -2.556 -0.006
H -2.129 0.203 -0.315
H -1.593 -1.733 -1.298
N 0.917 2.643 -2.048
C -1.811 -1.711 -0.225
S 0.097 2.503 -3.431
C -0.515 -1.870 0.567
H -0.724 -1.790 1.637
H 2.971 -0.587 1.171
H 1.786 -1.367 2.243
C 0.178 2.048 -1.141
P 0.820 -0.713 0.082
H 2.492 -2.265 0.886
H 0.170 0.746 1.872
C 0.551 1.973 0.324
C 2.138 -1.287 1.213
F -0.171 2.904 1.002
N -1.011 1.509 -1.546
N 0.294 0.719 0.869
H -0.111 -2.872 0.384
O -2.538 -0.554 0.121
SMILES: C[P@@](CCO)NC(F)(F)c1nnsn1

25
C9H10FN2OPS
F 0.770 -0.940 -2.122
C -1.594 -0.909 0.635
H 1.612 0.987 1.134
C -1.962 -2.236 0.704
C 2.351 2.480 -0.231
N -0.973 -5.089 -1.171
S 0.045 -4.035 -2.074
H -2.037 -0.211 1.329
H 3.392 2.351 0.075
C -0.452 -2.691 -1.151
C 1.570 1.219 0.068
N -1.625 -4.491 -0.264
C -0.981 2.055 0.998
H 2.327 2.681 -1.305
H -2.677 -2.591 1.431
H -0.720 1.523 1.913
O 1.751 3.552 0.489
P -0.193 1.340 -0.493
C -0.114 -1.343 -1.192
C -1.379 -3.132 -0.197
H 2.027 0.393 -0.478
H 2.204 4.364 0.258
H -2.063 2.071 0.878
C -0.655 -0.428 -0.310
H -0.624 3.080 1.076
SMILES: C[P@@](CCO)c1ccc2nnsc2c1F